## Reaction enthalpies from bond strengths (computed, isolated molecules, 298.15 K, bond dissociation enthalpies in kJ/mol, ±2 kJ/mol)

Nc1cnc(O)nc1 + water (O) → hydroxylamine (NO) + Oc1ncccn1: ΔH 181 kJ/mol
  broken: N-C in Nc1cnc(O)nc1 437, O-H in water (O) 496
  formed: N-O in hydroxylamine (NO) 266, C-H in Oc1ncccn1 486

C1CC2CCCC2C1 + hydrogen chloride (Cl) → ClC1CCC2CCCC12 + hydrogen ([H][H]): ΔH 51 kJ/mol
  broken: C-H in C1CC2CCCC2C1 410, Cl-H in hydrogen chloride (Cl) 431
  formed: C-Cl in ClC1CCC2CCCC12 355, H-H in hydrogen ([H][H]) 435